Relaxed molecules, calculated positions (Å). Atoms in the order of the SMILES, hydrogens last

# C[S@@](=O)[C@H]1C(=O)N[C@@H]1C=O

{"atoms": ["C", "S", "O", "C", "C", "O", "N", "C", "C", "O", "H", "H", "H", "H", "H", "H", "H"],
 "positions": [[-1.171, 0.993, -2.185], [-0.335, 1.575, -0.709], [-1.329, 2.285, 0.127], [-0.152, -0.064, 0.015], [0.931, -0.958, -0.631], [1.049, -1.504, -1.692], [1.717, -0.865, 0.484], [0.763, -0.092, 1.266], [0.167, -0.809, 2.449], [0.524, -1.905, 2.799], [-1.353, 1.862, -2.811], [-2.114, 0.539, -1.887], [-0.527, 0.275, -2.692], [-1.136, -0.517, 0.126], [2.476, -1.452, 0.79], [1.12, 0.895, 1.575], [-0.627, -0.256, 2.979]]}

Bonds of each atom but hydrogen, with their lengths:
C1: S2 1.793, H11 1.086, H12 1.088, H13 1.090
S2: C1 1.793, O3 1.480, C4 1.801
O3: S2 1.480
C4: S2 1.801, C5 1.546, C8 1.550, H14 1.089
C5: C4 1.546, O6 1.199, N7 1.367
O6: C5 1.199
N7: C5 1.367, C8 1.456, H15 1.007
C8: C4 1.550, N7 1.456, C9 1.506, H16 1.094
C9: C8 1.506, O10 1.205, H17 1.103
O10: C9 1.205

# C=C[C@@H]([S@](C)=O)C(C)(C)C

{"atoms": ["C", "C", "C", "S", "C", "O", "C", "C", "C", "C", "H", "H", "H", "H", "H", "H", "H", "H", "H", "H", "H", "H", "H", "H", "H", "H"],
 "positions": [[2.143, 1.573, 0.74], [1.584, 0.485, 0.209], [0.131, 0.366, -0.129], [0.058, 0.243, -1.968], [0.39, 1.975, -2.302], [-1.346, 0.023, -2.402], [-0.57, -0.84, 0.557], [-0.175, -2.168, -0.09], [-0.161, -0.858, 2.032], [-2.087, -0.662, 0.487], [3.198, 1.606, 0.97], [1.554, 2.453, 0.968], [2.203, -0.379, -0.004], [-0.397, 1.283, 0.149], [1.367, 2.256, -1.918], [0.362, 2.079, -3.383], [-0.404, 2.569, -1.85], [-0.613, -2.988, 0.479], [0.906, -2.312, -0.097], [-0.543, -2.239, -1.114], [-0.743, -1.618, 2.555], [0.896, -1.088, 2.161], [-0.357, 0.105, 2.505], [-2.388, 0.251, 1.003], [-2.434, -0.608, -0.542], [-2.574, -1.503, 0.984]]}

Bonds of each atom but hydrogen, with their lengths:
C1: C2 1.333, H11 1.080, H12 1.083
C2: C1 1.333, C3 1.497, H13 1.084
C3: C2 1.497, S4 1.845, C7 1.554, H14 1.094
S4: C3 1.845, C5 1.795, O6 1.486
C5: S4 1.795, H15 1.087, H16 1.086, H17 1.090
O6: S4 1.486
C7: C3 1.554, C8 1.529, C9 1.531, C10 1.529
C8: C7 1.529, H18 1.090, H19 1.091, H20 1.090
C9: C7 1.531, H21 1.091, H22 1.089, H23 1.091
C10: C7 1.529, H24 1.091, H25 1.087, H26 1.092

# CC(=O)O[C@@H](C=O)/C=C/C(C)C

{"atoms": ["C", "C", "O", "O", "C", "C", "O", "C", "C", "C", "C", "C", "H", "H", "H", "H", "H", "H", "H", "H", "H", "H", "H", "H", "H", "H"],
 "positions": [[4.069, 0.529, -2.013], [3.21, 0.89, -0.842], [3.58, 1.427, 0.169], [1.926, 0.518, -1.052], [1.023, 0.925, -0.031], [0.834, 2.435, -0.063], [1.229, 3.144, -0.95], [-0.295, 0.266, -0.28], [-0.965, -0.403, 0.657], [-2.314, -1.026, 0.466], [-3.317, -0.427, 1.449], [-2.23, -2.54, 0.644], [4.016, -0.543, -2.191], [3.695, 1.035, -2.9], [5.091, 0.827, -1.812], [1.41, 0.657, 0.954], [0.256, 2.831, 0.789], [-0.711, 0.396, -1.273], [-0.518, -0.523, 1.641], [-2.646, -0.81, -0.552], [-2.996, -0.607, 2.477], [-3.415, 0.649, 1.31], [-4.299, -0.883, 1.321], [-3.211, -2.995, 0.507], [-1.541, -2.984, -0.073], [-1.882, -2.789, 1.647]]}

Bonds of each atom but hydrogen, with their lengths:
C1: C2 1.496, H13 1.088, H14 1.088, H15 1.083
C2: C1 1.496, O3 1.203, O4 1.353
O3: C2 1.203
O4: C2 1.353, C5 1.422
C5: O4 1.422, C6 1.522, C8 1.494, H16 1.092
C6: C5 1.522, O7 1.202, H17 1.103
O7: C6 1.202
C8: C5 1.494, C9 1.332, H18 1.084
C9: C8 1.332, C10 1.498, H19 1.087
C10: C9 1.498, C11 1.527, C12 1.527, H20 1.092
C11: C10 1.527, H21 1.092, H22 1.089, H23 1.090
C12: C10 1.527, H24 1.090, H25 1.089, H26 1.090